A distorted molecule: calculated positions (Å), displacements from the relaxed shape (Å), forces (eV/Å, ±0.009) and work on the way back, half of force times distance (eV); atoms in the order of the SMILES, hydrogens last

N#CC[C@H](CCO)c1ccccc1

atom,x (Å),y (Å),z (Å),dx (Å),dy (Å),dz (Å),Fx (eV/Å),Fy (eV/Å),Fz (eV/Å),work (eV)
N1,-3.75,-0.03,0.08,-0.02,0.02,0.03,2.62,1.59,-1.71,0.04
C2,-2.86,0.51,-0.49,0.00,0.02,0.00,-2.98,-1.99,2.13,0.02
C3,-1.77,1.16,-1.16,-0.02,0.02,0.01,1.45,0.23,0.06,0.01
C4,-0.36,0.44,-1.01,0.05,0.05,0.00,-2.80,-1.57,-0.03,0.11
C5,-0.52,-1.05,-1.50,0.01,0.00,0.03,1.09,0.79,-1.33,0.01
C6,0.84,-1.76,-1.56,0.03,0.00,-0.01,-0.98,-0.42,0.03,0.01
O7,1.68,-1.00,-2.44,0.00,0.03,-0.03,1.05,-1.24,0.77,0.03
C8,0.11,0.51,0.39,-0.01,0.05,-0.01,-0.05,-1.34,1.51,0.04
C9,1.21,1.28,0.68,-0.02,0.01,0.00,-0.06,-0.15,0.14,0.00
C10,1.71,1.35,1.96,-0.03,-0.01,-0.01,0.79,0.60,1.24,0.02
C11,1.11,0.66,3.02,-0.03,0.01,0.02,0.71,0.58,-0.96,0.02
C12,0.03,-0.16,2.70,-0.01,-0.01,-0.04,0.11,-0.71,3.68,0.07
C13,-0.45,-0.28,1.46,0.02,-0.03,0.01,0.62,1.83,-2.77,0.04
H14,-1.99,1.18,-2.21,0.01,-0.03,0.02,-0.18,0.16,-0.60,0.01
H15,-1.70,2.19,-0.79,-0.05,0.04,0.00,0.02,-0.14,-0.12,0.00
H16,0.32,0.93,-1.66,0.02,0.02,-0.01,0.65,0.53,-0.63,-0.01
H17,-1.22,-1.63,-0.93,0.01,-0.01,-0.01,-0.31,-0.14,0.62,0.00
H18,-0.93,-1.06,-2.54,0.00,-0.03,0.01,0.24,0.23,0.60,0.00
H19,0.67,-2.80,-1.94,0.00,-0.02,-0.03,0.27,0.81,0.16,0.01
H20,1.23,-1.86,-0.53,0.01,-0.05,0.01,0.20,0.23,-0.49,0.01
H21,2.56,-1.45,-2.38,0.02,-0.01,0.00,-1.10,0.78,-0.25,0.01
H22,1.72,1.78,-0.12,0.02,-0.03,0.01,0.23,0.42,-0.35,0.01
H23,2.58,2.00,2.15,-0.02,0.01,-0.01,-0.47,-0.47,-0.04,0.00
H24,1.53,0.74,4.03,0.00,0.01,0.02,-0.38,-0.15,-0.34,0.00
H25,-0.43,-0.71,3.56,0.00,0.00,0.02,0.32,0.42,-1.14,0.01
H26,-1.28,-0.88,1.25,0.05,0.00,-0.02,-1.06,-0.87,-0.17,0.02

Sum of the work: 0.50 eV. Energy above the relaxed shape: 0.52 eV